**Tautomers, computed (isolated molecules, 298.15 K, ±3 kJ/mol)**

tautomer A: tautomer B; ΔH (A to B) (kJ/mol); ΔG (A to B) (kJ/mol); B at equilibrium (%)
CC(=O)OC(NC(=O)c1ccccc1)C1CC1: C=C(O)OC(N=C(O)c1ccccc1)C1CC1; 162; 166; <1
CC(=O)OC(NC(=O)c1ccccc1)C1CC1: C=C(O)OC(NC(=O)c1ccccc1)C1CC1; 106; 111; <1
CC(=O)OC(NC(=O)c1ccccc1)C1CC1: CC(=O)OC(N=C(O)c1ccccc1)C1CC1; 39; 42; <1